Computed conformers (gas phase, atoms numbered as in the SMILES, hydrogens last, ±0.4 kJ/mol)

**CC(C)c1ncc(C(C)(C)CCCO)c(F)n1**

conformer: shape, energy above the lowest (kJ/mol)
1: C1-C2-C4-N5 110°; C6-C7-C8-C9 -119°; C7-C8-C11-C12 -58°; C8-C11-C12-C13 177°; C11-C12-C13-O14 177°, 0.00
2: C1-C2-C4-N5 97°; C6-C7-C8-C9 -117°; C7-C8-C11-C12 -51°; C8-C11-C12-C13 -173°; C11-C12-C13-O14 63°, 0.95
3: C1-C2-C4-N5 -62°; C6-C7-C8-C9 0°; C7-C8-C11-C12 59°; C8-C11-C12-C13 -175°; C11-C12-C13-O14 -177°, 1.03
4: C1-C2-C4-N5 120°; C6-C7-C8-C9 -117°; C7-C8-C11-C12 -70°; C8-C11-C12-C13 64°; C11-C12-C13-O14 52°, 2.14
5: C1-C2-C4-N5 -114°; C6-C7-C8-C9 0°; C7-C8-C11-C12 -73°; C8-C11-C12-C13 62°; C11-C12-C13-O14 -89°, 5.75

**O/N=C(/CCl)Oc1ccccc1**

1: H13-O1-N2-C3 -180°; N2-C3-C4-Cl5 115°; N2-C3-O6-C7 -55°; C3-O6-C7-C8 -29°, 0.00
2: H13-O1-N2-C3 -180°; N2-C3-C4-Cl5 -115°; N2-C3-O6-C7 -146°; C3-O6-C7-C8 -126°, 1.92
3: H13-O1-N2-C3 -2°; N2-C3-C4-Cl5 -116°; N2-C3-O6-C7 -140°; C3-O6-C7-C8 -128°, 3.53
4: H13-O1-N2-C3 -180°; N2-C3-C4-Cl5 -114°; N2-C3-O6-C7 -63°; C3-O6-C7-C8 168°, 5.72

**OB(O)N1CCCCc2cncnc21**

1: H15-O1-B2-O3 3°; O1-B2-O3-H16 -168°; O1-B2-N4-C5 19°; hydrogen bond O3-H···N13 1.88 Å, 0.00
2: H15-O1-B2-O3 9°; O1-B2-O3-H16 3°; O1-B2-N4-C5 -173°, 34.33
3: H15-O1-B2-O3 -2°; O1-B2-O3-H16 -8°; O1-B2-N4-C5 -12°, 38.97
4: H15-O1-B2-O3 9°; O1-B2-O3-H16 5°; O1-B2-N4-C5 -177°, 54.67